**Isomers (computed, isolated molecules, 298.15 K, ±0.3 kcal/mol)**

C7H7F6NO

{"isomer": "O/N=C/[C@]1(C(F)(F)F)C[C@@H](C(F)(F)F)C1", "enthalpy_above_the_lowest_of_these_kcal_per_mol": 0.0}
{"isomer": "O/N=C/[C@]1(C(F)(F)F)C[C@H](C(F)(F)F)C1", "enthalpy_above_the_lowest_of_these_kcal_per_mol": 0.1}
{"isomer": "O/N=C\\[C@]1(C(F)(F)F)C[C@@H](C(F)(F)F)C1", "enthalpy_above_the_lowest_of_these_kcal_per_mol": 1.9}
{"isomer": "O/N=C\\[C@]1(C(F)(F)F)C[C@H](C(F)(F)F)C1", "enthalpy_above_the_lowest_of_these_kcal_per_mol": 1.9}

C10H20NOPS

{"isomer": "CS[C@@]1(O)NC[C@H]2C[C@@H](P(C)C)C[C@H]21", "enthalpy_above_the_lowest_of_these_kcal_per_mol": 0.0}
{"isomer": "CS[C@@]1(O)NC[C@@H]2C[C@H](P(C)C)C[C@@H]21", "enthalpy_above_the_lowest_of_these_kcal_per_mol": 0.3}
{"isomer": "CS[C@@]1(O)NC[C@@H]2C[C@@H](P(C)C)C[C@H]21", "enthalpy_above_the_lowest_of_these_kcal_per_mol": 9.1}
{"isomer": "CS[C@@]1(O)NC[C@@H]2C[C@H](P(C)C)C[C@H]21", "enthalpy_above_the_lowest_of_these_kcal_per_mol": 9.2}

C5H6ClN

{"isomer": "ClCc1ccc[nH]1", "enthalpy_above_the_lowest_of_these_kcal_per_mol": 0.0}
{"isomer": "Cc1ccc(Cl)[nH]1", "enthalpy_above_the_lowest_of_these_kcal_per_mol": 0.4}
{"isomer": "ClCn1cccc1", "enthalpy_above_the_lowest_of_these_kcal_per_mol": 6.3}
{"isomer": "C=C[C@@H](C#N)CCl", "enthalpy_above_the_lowest_of_these_kcal_per_mol": 16.8}

C15H16N6O3

{"isomer": "CC(=O)c1cc(/C=N/[C@@H]2CC[C@]2(C#N)CNc2cc(O)on2)[nH]n1", "enthalpy_above_the_lowest_of_these_kcal_per_mol": 0.0}
{"isomer": "CC(=O)c1cc(/C=N/[C@@H]2CC[C@@]2(C#N)CNc2cc(O)on2)[nH]n1", "enthalpy_above_the_lowest_of_these_kcal_per_mol": 1.5}
{"isomer": "CC(=O)c1cc(/C=N\\[C@@H]2CC[C@@]2(C#N)CNc2cc(O)on2)[nH]n1", "enthalpy_above_the_lowest_of_these_kcal_per_mol": 2.4}
{"isomer": "CC(=O)c1cc(/C=N\\[C@@H]2CC[C@]2(C#N)CNc2cc(O)on2)[nH]n1", "enthalpy_above_the_lowest_of_these_kcal_per_mol": 6.0}